Molecules in contact, calculated (gas phase, best geometry found, against the relaxed molecules far apart, ±0.4 kJ/mol)

pair: binding energy (kJ/mol), closest contact
- CC#C[SiH2]CCl with N-methylacetamide (CNC(C)=O): 31.3, H···O 2.34 Å
- C#CCC=C with methylamine (CN): 14.3, H···H 2.56 Å
- C1CC1[C@@H]1CS1 with acetic acid (CC(=O)O): 16.0, H···O 2.49 Å
- C=C(O)CCCl with hydrogen bromide (Br): 21.4, Cl···H 2.53 Å
- chloride ([Cl-]) with indole (c1ccc2[nH]ccc2c1): 101.7, Cl···H 2.01 Å
- CCC/C=C/F with chlorobenzene (Clc1ccccc1): 15.5, H···H 2.83 Å
- O=[N+]([O-])[C@@H](O)Cl with dimethylamine (CNC): 27.7, H···N 2.14 Å
- CSC1=CCC1 with acetic acid (CC(=O)O): 28.1, S···H 2.38 Å
- C[C@@H](O)/C=C/S with hydrogen cyanide (C#N): 23.5, O···H 2.01 Å
- Br/C=C/C1CC1 with formaldehyde (C=O): 16.0, H···O 2.43 Å
- CO/C=C/P with ammonia (N): 13.5, H···H 2.61 Å
- CO/C=C/CO with ethane (CC): 10.0, H···H 2.25 Å